Isomers, calculated (isolated molecules, 298.15 K)

**C10H18O2Si (±0.6 kcal/mol)**

{"isomer": "CC(=O)[C@@H]1CC[C@H]([Si](C)(C)C)C1=O", "relative_enthalpy_kcal_per_mol": 0.0}
{"isomer": "C=CCC(=O)CCC(=O)[Si](C)(C)C", "relative_enthalpy_kcal_per_mol": 28.5}
{"isomer": "C=C/C=C(\\C(=O)CCO)[Si](C)(C)C", "relative_enthalpy_kcal_per_mol": 32.1}
{"isomer": "C[Si](C)(C)C(=O)CC(=O)C1CCC1", "relative_enthalpy_kcal_per_mol": 33.6}
{"isomer": "C=C/C=C(\\CCO)C(=O)[Si](C)(C)C", "relative_enthalpy_kcal_per_mol": 38.3}
{"isomer": "C=C/C=C(\\C(=O)COC)[Si](C)(C)C", "relative_enthalpy_kcal_per_mol": 46.0}

**C14H18N2O2S2 (±0.9 kcal/mol)**

{"isomer": "O=C(Cc1csnn1)[C@@H]1O[C@@H]2SCCC[C@@]23CCC[C@@H]13", "relative_enthalpy_kcal_per_mol": 0.0}
{"isomer": "O=S(=O)(c1ccnnc1)[C@@]12CCCC[C@@H]1[C@H]1SCC[C@H]12", "relative_enthalpy_kcal_per_mol": 24.9}
{"isomer": "CS[C@@H]1CS[C@H](C(=O)[C@@H]2CCc3[nH]ncc32)[C@@H]2OC[C@@H]21", "relative_enthalpy_kcal_per_mol": 25.1}

**C10H14O4 (±0.2 kcal/mol)**

{"isomer": "COC(=O)[C@@H](O)/C=C/C(=O)C1CCC1", "relative_enthalpy_kcal_per_mol": 0.0}
{"isomer": "COC(=O)[C@@H](O)/C=C\\C(=O)C1CCC1", "relative_enthalpy_kcal_per_mol": 2.5}

**C11H12O4 (±0.7 kcal/mol)**

{"isomer": "Cc1ccc([C@@H](CC(=O)O)C(=O)O)cc1", "relative_enthalpy_kcal_per_mol": 0.0}
{"isomer": "O=C(O)C[C@@H](Cc1ccccc1)C(=O)O", "relative_enthalpy_kcal_per_mol": 1.3}

**C7H10O3 (±0.2 kcal/mol)**

{"isomer": "C=CC/C(O)=C/C(=O)OC", "relative_enthalpy_kcal_per_mol": 0.0}
{"isomer": "C=CC/C(O)=C\\C(=O)OC", "relative_enthalpy_kcal_per_mol": 7.9}

**C10H16N2OSSi (±0.2 kcal/mol)**

{"isomer": "Cc1csnc1/C=N/[C@@H]1O[C@H]1[Si](C)(C)C", "relative_enthalpy_kcal_per_mol": 0.0}
{"isomer": "Cc1csnc1/C=N/[C@@H]1O[C@@H]1[Si](C)(C)C", "relative_enthalpy_kcal_per_mol": 0.3}
{"isomer": "Cc1csnc1/C=N\\[C@@H]1O[C@H]1[Si](C)(C)C", "relative_enthalpy_kcal_per_mol": 4.8}
{"isomer": "Cc1csnc1/C=N\\[C@@H]1O[C@@H]1[Si](C)(C)C", "relative_enthalpy_kcal_per_mol": 6.0}

**C12H13NO3 (±0.7 kcal/mol)**

{"isomer": "O=C(O)C[C@@H]1C(=O)N[C@H]1Cc1ccccc1", "relative_enthalpy_kcal_per_mol": 0.0}
{"isomer": "CC(=O)Nc1ccc(C(C)=O)c(C(C)=O)c1", "relative_enthalpy_kcal_per_mol": 0.0}
{"isomer": "CO[C@@H]1C(=O)NC(=O)[C@H]1Cc1ccccc1", "relative_enthalpy_kcal_per_mol": 1.2}
{"isomer": "CC(=O)O[C@@](O)(C#N)CCc1ccccc1", "relative_enthalpy_kcal_per_mol": 9.0}
{"isomer": "N#Cc1ccc([C@@H](O)[C@@H](O)C[C@@H]2CO2)cc1", "relative_enthalpy_kcal_per_mol": 45.4}

**C17H30ClNO2S (±0.3 kcal/mol)**

{"isomer": "C[C@@H]1CC[C@@H]2CCCCC[C@]2(S(=O)(=O)[C@@H]2CCC[C@H](Cl)N2)C1", "relative_enthalpy_kcal_per_mol": 0.0}
{"isomer": "C[C@@H]1CC[C@H]2CCCCC[C@@]2(S(=O)(=O)[C@H]2CCC[C@H](Cl)N2)C1", "relative_enthalpy_kcal_per_mol": 1.5}
{"isomer": "C[C@@H]1CC[C@H]2CCCCC[C@@]2(S(=O)(=O)[C@H]2CCC[C@@H](Cl)N2)C1", "relative_enthalpy_kcal_per_mol": 4.3}
{"isomer": "C[C@@H]1CC[C@@H]2CCCCC[C@@]2(S(=O)(=O)[C@H]2CCC[C@@H](Cl)N2)C1", "relative_enthalpy_kcal_per_mol": 5.8}